# Computed bond dissociation enthalpies (isolated molecules, 298.15 K, some bonds left out, ±1.9 kJ/mol)

## C=CC1CC1O

{"bond": "C-H", "radicals_formed": "[CH]=CC1CC1O + hydrogen atom ([H])", "bond_dissociation_enthalpy_kj_per_mol": 466}
{"bond": "C-C", "radicals_formed": "vinyl radical ([CH]=C) + OC1[CH]C1", "bond_dissociation_enthalpy_kj_per_mol": 462}
{"bond": "C-H", "radicals_formed": "C=CC1[CH]C1O + hydrogen atom ([H])", "bond_dissociation_enthalpy_kj_per_mol": 456}
{"bond": "C-H", "radicals_formed": "C=[C]C1CC1O + hydrogen atom ([H])", "bond_dissociation_enthalpy_kj_per_mol": 449}
{"bond": "C-O", "radicals_formed": "C=CC1[CH]C1 + hydroxyl radical ([OH])", "bond_dissociation_enthalpy_kj_per_mol": 427}
{"bond": "C-H", "radicals_formed": "C=CC1C[C]1O + hydrogen atom ([H])", "bond_dissociation_enthalpy_kj_per_mol": 426}
{"bond": "C-H", "radicals_formed": "C=C[C]1CC1O + hydrogen atom ([H])", "bond_dissociation_enthalpy_kj_per_mol": 404}

## C=CC1CC1OC

{"bond": "C-H", "radicals_formed": "[CH]=CC1CC1OC + hydrogen atom ([H])", "bond_dissociation_enthalpy_kj_per_mol": 466}
{"bond": "C-C", "radicals_formed": "vinyl radical ([CH]=C) + COC1[CH]C1", "bond_dissociation_enthalpy_kj_per_mol": 463}
{"bond": "C-H", "radicals_formed": "C=CC1[CH]C1OC + hydrogen atom ([H])", "bond_dissociation_enthalpy_kj_per_mol": 453}
{"bond": "C-H", "radicals_formed": "C=[C]C1CC1OC + hydrogen atom ([H])", "bond_dissociation_enthalpy_kj_per_mol": 447}
{"bond": "C-H", "radicals_formed": "C=CC1C[C]1OC + hydrogen atom ([H])", "bond_dissociation_enthalpy_kj_per_mol": 427}
{"bond": "C-H", "radicals_formed": "[CH2]OC1CC1C=C + hydrogen atom ([H])", "bond_dissociation_enthalpy_kj_per_mol": 407}
{"bond": "C-H", "radicals_formed": "C=C[C]1CC1OC + hydrogen atom ([H])", "bond_dissociation_enthalpy_kj_per_mol": 404}
{"bond": "C-O", "radicals_formed": "C=CC1[CH]C1 + methoxy radical (C[O])", "bond_dissociation_enthalpy_kj_per_mol": 393}

## C=CC1CC1OC(C)=O

{"bond": "C-H", "radicals_formed": "[CH]=CC1CC1OC(C)=O + hydrogen atom ([H])", "bond_dissociation_enthalpy_kj_per_mol": 469}
{"bond": "C-C", "radicals_formed": "vinyl radical ([CH]=C) + CC(=O)OC1[CH]C1", "bond_dissociation_enthalpy_kj_per_mol": 462}
{"bond": "C-H", "radicals_formed": "C=CC1[CH]C1OC(C)=O + hydrogen atom ([H])", "bond_dissociation_enthalpy_kj_per_mol": 456}
{"bond": "C-H", "radicals_formed": "C=[C]C1CC1OC(C)=O + hydrogen atom ([H])", "bond_dissociation_enthalpy_kj_per_mol": 449}
{"bond": "C-H", "radicals_formed": "C=CC1C[C]1OC(C)=O + hydrogen atom ([H])", "bond_dissociation_enthalpy_kj_per_mol": 444}
{"bond": "C-H", "radicals_formed": "[CH2]C(=O)OC1CC1C=C + hydrogen atom ([H])", "bond_dissociation_enthalpy_kj_per_mol": 412}
{"bond": "C-H", "radicals_formed": "C=C[C]1CC1OC(C)=O + hydrogen atom ([H])", "bond_dissociation_enthalpy_kj_per_mol": 400}
{"bond": "C-O", "radicals_formed": "C=CC1[CH]C1 + CC([O])=O", "bond_dissociation_enthalpy_kj_per_mol": 399}
{"bond": "C-C", "radicals_formed": "C=CC1CC1O[C]=O + methyl radical ([CH3])", "bond_dissociation_enthalpy_kj_per_mol": 396}

## C=CC1CC1[N+](=O)[O-]

{"bond": "C-H", "radicals_formed": "[CH]=CC1CC1[N+](=O)[O-] + hydrogen atom ([H])", "bond_dissociation_enthalpy_kj_per_mol": 470}
{"bond": "C-H", "radicals_formed": "C=CC1C[C]1[N+](=O)[O-] + hydrogen atom ([H])", "bond_dissociation_enthalpy_kj_per_mol": 464}
{"bond": "C-C", "radicals_formed": "vinyl radical ([CH]=C) + O=[N+]([O-])C1[CH]C1", "bond_dissociation_enthalpy_kj_per_mol": 462}
{"bond": "C-H", "radicals_formed": "C=CC1[CH]C1[N+](=O)[O-] + hydrogen atom ([H])", "bond_dissociation_enthalpy_kj_per_mol": 459}
{"bond": "C-H", "radicals_formed": "C=[C]C1CC1[N+](=O)[O-] + hydrogen atom ([H])", "bond_dissociation_enthalpy_kj_per_mol": 450}
{"bond": "C-H", "radicals_formed": "C=C[C]1CC1[N+](=O)[O-] + hydrogen atom ([H])", "bond_dissociation_enthalpy_kj_per_mol": 404}
{"bond": "C-N", "radicals_formed": "C=CC1[CH]C1 + O=[N+][O-]", "bond_dissociation_enthalpy_kj_per_mol": 294}

## CC(=O)C1CC1C=CO

{"bond": "C-C", "radicals_formed": "CC(=O)C1[CH]C1 + [CH]=CO", "bond_dissociation_enthalpy_kj_per_mol": 471}
{"bond": "C-O", "radicals_formed": "[CH]=CC1CC1C(C)=O + hydroxyl radical ([OH])", "bond_dissociation_enthalpy_kj_per_mol": 462}
{"bond": "C-H", "radicals_formed": "CC(=O)C1CC1[C]=CO + hydrogen atom ([H])", "bond_dissociation_enthalpy_kj_per_mol": 458}
{"bond": "C-H", "radicals_formed": "CC(=O)C1[CH]C1C=CO + hydrogen atom ([H])", "bond_dissociation_enthalpy_kj_per_mol": 453}
{"bond": "C-H", "radicals_formed": "CC(=O)C1CC1C=[C]O + hydrogen atom ([H])", "bond_dissociation_enthalpy_kj_per_mol": 449}
{"bond": "C-H", "radicals_formed": "CC(=O)[C]1CC1C=CO + hydrogen atom ([H])", "bond_dissociation_enthalpy_kj_per_mol": 424}
{"bond": "C-H", "radicals_formed": "[CH2]C(=O)C1CC1C=CO + hydrogen atom ([H])", "bond_dissociation_enthalpy_kj_per_mol": 403}
{"bond": "C-C", "radicals_formed": "acetyl radical (C[C]=O) + OC=CC1[CH]C1", "bond_dissociation_enthalpy_kj_per_mol": 400}
{"bond": "C-H", "radicals_formed": "CC(=O)C1C[C]1C=CO + hydrogen atom ([H])", "bond_dissociation_enthalpy_kj_per_mol": 395}
{"bond": "C-C", "radicals_formed": "methyl radical ([CH3]) + O=[C]C1CC1C=CO", "bond_dissociation_enthalpy_kj_per_mol": 358}
{"bond": "O-H", "radicals_formed": "CC(=O)C1CC1C=C[O] + hydrogen atom ([H])", "bond_dissociation_enthalpy_kj_per_mol": 338}

## CC1CC1C=CC#N

{"bond": "C-C", "radicals_formed": "[CH]=CC1CC1C + [C]#N", "bond_dissociation_enthalpy_kj_per_mol": 565}
{"bond": "C-C", "radicals_formed": "CC1[CH]C1 + [CH]=CC#N", "bond_dissociation_enthalpy_kj_per_mol": 481}
{"bond": "C-H", "radicals_formed": "CC1[CH]C1C=CC#N + hydrogen atom ([H])", "bond_dissociation_enthalpy_kj_per_mol": 459}
{"bond": "C-H", "radicals_formed": "CC1CC1[C]=CC#N + hydrogen atom ([H])", "bond_dissociation_enthalpy_kj_per_mol": 454}
{"bond": "C-H", "radicals_formed": "CC1CC1C=[C]C#N + hydrogen atom ([H])", "bond_dissociation_enthalpy_kj_per_mol": 451}
{"bond": "C-H", "radicals_formed": "C[C]1CC1C=CC#N + hydrogen atom ([H])", "bond_dissociation_enthalpy_kj_per_mol": 440}
{"bond": "C-C", "radicals_formed": "methyl radical ([CH3]) + N#CC=CC1[CH]C1", "bond_dissociation_enthalpy_kj_per_mol": 412}
{"bond": "C-H", "radicals_formed": "[CH2]C1CC1C=CC#N + hydrogen atom ([H])", "bond_dissociation_enthalpy_kj_per_mol": 412}
{"bond": "C-H", "radicals_formed": "CC1C[C]1C=CC#N + hydrogen atom ([H])", "bond_dissociation_enthalpy_kj_per_mol": 388}